**Geometry, calculated (gas phase, Å, at the energy minimum)**

24
C12H9F3
H 1.094 0.305 -1.076
H -0.735 3.658 -2.082
F 2.283 -3.162 2.523
H 0.433 0.945 -5.184
C 1.535 -0.707 0.759
H -1.729 2.505 -0.242
C -0.699 -0.174 0.001
C -0.848 2.584 -2.129
C 1.004 -1.286 1.909
F 1.370 -2.035 4.112
C -0.368 -1.312 2.111
H -2.641 0.222 -0.786
C 0.686 -0.153 -0.185
H -1.395 0.011 -2.014
C -1.603 0.446 -1.036
C 1.927 -1.924 2.902
C -1.412 1.930 -1.103
H -0.775 -1.759 3.005
H 2.605 -0.687 0.609
C -1.213 -0.755 1.156
H -2.283 -0.777 1.313
F 3.061 -1.228 3.048
C 0.064 1.412 -4.305
C -0.363 1.941 -3.306

Structure: C#C/C=C\Cc1ccc(C(F)(F)F)cc1

21
C11H9F
H 2.906 -0.497 -2.091
C -0.238 -0.648 -0.775
H -1.561 -1.266 2.408
C -0.264 1.369 4.386
C -0.309 0.344 1.960
C -0.071 1.080 -2.469
H 0.268 0.869 1.209
C 1.866 -0.265 -1.919
C 1.106 -0.956 -0.982
H 1.567 -1.745 -0.403
H -2.084 -1.439 -0.048
C -1.039 -1.378 0.267
H -0.507 1.871 -3.060
C -0.992 -0.761 1.637
C -0.296 0.886 3.279
H -1.853 0.628 -1.374
H -0.691 -2.411 0.342
C 1.258 0.743 -2.645
H -0.238 1.788 5.360
F 1.984 1.415 -3.555
C -0.812 0.375 -1.527

Structure: C#C/C=C/Cc1ccc(F)cc1

25
C12H12O
C 2.986 2.662 -0.755
C -0.698 1.811 -1.425
H -0.249 -0.806 -2.010
H -1.562 -4.181 0.790
C -1.019 -1.604 1.184
H -1.429 1.756 1.198
C -0.547 -0.663 -0.979
C 0.663 2.447 -1.430
H -1.093 -4.583 2.456
C -0.898 -3.923 1.617
H -0.412 -2.754 -0.538
C -0.831 0.617 -0.522
C 4.077 3.180 -0.771
C -1.206 0.768 0.816
H -1.598 -0.210 2.694
H -0.948 1.527 -2.450
H -1.431 2.571 -1.142
C -1.302 -0.323 1.661
O -1.150 -2.614 2.085
C 1.712 2.023 -0.712
H 1.615 1.160 -0.065
H 0.786 3.312 -2.071
C -0.637 -1.776 -0.143
H 0.139 -4.037 1.298
H 5.033 3.639 -0.787

Structure: C#C/C=C/Cc1ccc(OC)cc1

14
C6H5F3
H 1.269 0.074 -1.455
C -0.298 -0.721 -0.331
F -0.371 -3.048 -0.519
C -0.518 -1.906 -1.205
C -0.685 1.617 2.386
H 0.795 2.292 -0.370
H -1.314 1.706 3.237
F -1.762 -1.915 -1.703
C 0.035 1.530 1.425
F 0.323 -1.956 -2.242
C 0.636 0.188 -0.585
H -0.955 -0.650 0.524
C 0.900 1.403 0.257
H 1.943 1.387 0.580

Structure: C#CC/C=C/C(F)(F)F

14
C6H5F3
H -0.866 -0.794 -1.634
C 1.093 -0.107 -1.864
F -0.999 -0.118 3.239
H 0.231 -1.285 -0.359
H -0.631 1.652 -0.773
H 2.846 0.478 -3.175
C -0.040 -0.454 -1.006
F 0.651 -0.866 2.073
H -1.086 1.667 1.582
C -0.753 0.764 1.095
C 2.023 0.211 -2.560
C -0.612 -0.422 1.997
F -1.358 -1.464 1.595
C -0.498 0.737 -0.210

Structure: C#CC/C=C\C(F)(F)F

21
C9H12
H -0.034 -2.211 3.163
C 0.754 1.185 0.536
C -0.245 1.397 -1.784
H 0.483 -1.496 -0.236
H -0.124 -2.770 0.835
H -0.599 1.257 2.175
H 0.585 -1.079 -4.449
H -0.175 -0.450 3.711
C 0.069 0.427 -2.835
C -0.296 -0.783 1.632
H 1.815 1.810 -1.143
H 1.647 1.282 1.144
H -0.389 2.375 -2.248
H -1.354 0.793 0.658
H -1.192 1.125 -1.322
C -0.160 -1.169 2.902
C 0.855 1.483 -0.761
H -1.244 -1.720 -0.044
C -0.291 -1.753 0.489
C 0.348 -0.375 -3.690
C -0.455 0.672 1.266

Structure: C#CC/C=C\CC(=C)C